Enthalpies of isomers, computed (gas phase, 298.15 K)

C2H5N3O3S (±1.7 kJ/mol):

| isomer | ΔH relative to the lowest isomer listed (kJ/mol) |
| --- | --- |
| CSNC(=O)N[N+](=O)[O-] | 0.0 |
| O=[N+]([O-])NC(=S)NCO | 9.0 |

C12H23N6O3PS (±1.4 kJ/mol):

| isomer | ΔH relative to the lowest isomer listed (kJ/mol) |
| --- | --- |
| CCc1cn[nH]c1C(=O)N([C@H]1CCN[C@H](S(N)(=O)=O)N1)P(C)C | 0.0 |
| CCc1cn[nH]c1C(=O)N([C@H]1CCN[C@@H](S(N)(=O)=O)N1)P(C)C | 7.4 |

C8H9NO (±0.8 kJ/mol):

| isomer | ΔH relative to the lowest isomer listed (kJ/mol) |
| --- | --- |
| CC#C/N=C/C=C/C(C)=O | 0.0 |
| CC#C/N=C\C=C\C(C)=O | 4.5 |
| CC#C/N=C/C=C\C(C)=O | 9.6 |
| CC#C/N=C\C=C/C(C)=O | 16.4 |

C12H19ClFNO6S2 (±1.4 kJ/mol):

| isomer | ΔH relative to the lowest isomer listed (kJ/mol) |
| --- | --- |
| C[C@H]1[C@H](F)S[C@H](O[C@@H](Cl)CCO)C[C@H]1S(=O)(=O)[C@H](C=O)C(N)=O | 0.0 |
| C[C@H]1[C@@H](F)S[C@H](O[C@@H](Cl)CCO)C[C@@H]1S(=O)(=O)[C@@H](C=O)C(N)=O | 13.2 |
| C[C@H]1[C@H](F)S[C@H](O[C@H](Cl)CCO)C[C@H]1S(=O)(=O)[C@H](C=O)C(N)=O | 18.1 |
| C[C@H]1[C@@H](F)S[C@H](O[C@H](Cl)CCO)C[C@@H]1S(=O)(=O)[C@@H](C=O)C(N)=O | 31.6 |

C9H12O2 (±0.9 kJ/mol):

| isomer | ΔH relative to the lowest isomer listed (kJ/mol) |
| --- | --- |
| C=CCC(=O)/C=C/[C@H](O)C=C | 0.0 |
| C=CCC(=O)/C=C\[C@H](O)C=C | 4.3 |

C10H10F3NO (±1 kJ/mol):

| isomer | ΔH relative to the lowest isomer listed (kJ/mol) |
| --- | --- |
| N[C@H](O)/C=C/c1ccc(C(F)(F)F)cc1 | 0.0 |
| N[C@H](O)/C=C\c1ccc(C(F)(F)F)cc1 | 6.7 |

C11H20O2Si (±1 kJ/mol):

| isomer | ΔH relative to the lowest isomer listed (kJ/mol) |
| --- | --- |
| C=CO[C@H](/C=C/CC(C)=O)[Si](C)(C)C | 0.0 |
| C=CO[C@H](/C=C\CC(C)=O)[Si](C)(C)C | 1.7 |

C5H7F2NO2 (±0.8 kJ/mol):

| isomer | ΔH relative to the lowest isomer listed (kJ/mol) |
| --- | --- |
| N#C[C@H](O)[C@@H](O)CC(F)F | 0.0 |
| N#C[C@H](O)[C@H](O)CC(F)F | 2.2 |